Computed conformers (isolated molecules, atoms numbered as in the SMILES, hydrogens last, from a machine-learned potential, ±0.1 kcal/mol):

**CN(C)C/C=C\c1ccc(F)cc1**

conformer: shape | ΔE (kcal/mol)
- 1: C1-N2-C4-C5 177°; N2-C4-C5-C6 -91°; C5-C6-C7-C8 -147° | 0.00
- 2: C1-N2-C4-C5 68°; N2-C4-C5-C6 -142°; C5-C6-C7-C8 -39° | 0.46
- 3: C1-N2-C4-C5 69°; N2-C4-C5-C6 -132°; C5-C6-C7-C8 51° | 1.33

**COC(=O)/C=C/CB(O)O**

- 1: C1-O2-C3-O4 0°; O2-C3-C5-C6 177°; C5-C6-C7-B8 -98°; C6-C7-B8-O9 -158°; C7-B8-O9-H18 -178° | 0.00
- 2: C1-O2-C3-O4 -1°; O2-C3-C5-C6 1°; C5-C6-C7-B8 -94°; C6-C7-B8-O9 -158°; C7-B8-O9-H18 -177° | 0.62

**COC(=O)/C=C\CBr**

- 1: C1-O2-C3-O4 0°; O2-C3-C5-C6 176°; C5-C6-C7-Br8 -119° | 0.00
- 2: C1-O2-C3-O4 -1°; O2-C3-C5-C6 5°; C5-C6-C7-Br8 -112° | 1.70

**COC(=O)/C=C\CC(=O)OC**

- 1: C1-O2-C3-O4 0°; O2-C3-C5-C6 -179°; C5-C6-C7-C8 176°; C6-C7-C8-O9 4°; C7-C8-O10-C11 -180° | 0.00
- 2: C1-O2-C3-O4 0°; O2-C3-C5-C6 -175°; C5-C6-C7-C8 -91°; C6-C7-C8-O9 -7°; C7-C8-O10-C11 180° | 1.30
- 3: C1-O2-C3-O4 0°; O2-C3-C5-C6 1°; C5-C6-C7-C8 178°; C6-C7-C8-O9 -2°; C7-C8-O10-C11 180° | 1.76

**COC(=O)/C=C/CC1CC1**

- 1: C1-O2-C3-O4 0°; O2-C3-C5-C6 -180°; C5-C6-C7-C8 3°; C6-C7-C8-C9 -153° | 0.00
- 2: C1-O2-C3-O4 0°; O2-C3-C5-C6 -178°; C5-C6-C7-C8 -120°; C6-C7-C8-C9 -153° | 0.17
- 3: C1-O2-C3-O4 0°; O2-C3-C5-C6 179°; C5-C6-C7-C8 117°; C6-C7-C8-C9 -153° | 0.40
- 4: C1-O2-C3-O4 0°; O2-C3-C5-C6 0°; C5-C6-C7-C8 4°; C6-C7-C8-C9 -83° | 0.62
- 5: C1-O2-C3-O4 0°; O2-C3-C5-C6 -2°; C5-C6-C7-C8 119°; C6-C7-C8-C9 153° | 0.72

**COC(=O)/C=C\CC1CC1**

- 1: C1-O2-C3-O4 0°; O2-C3-C5-C6 -171°; C5-C6-C7-C8 -108°; C6-C7-C8-C9 152° | 0.00
- 2: C1-O2-C3-O4 0°; O2-C3-C5-C6 174°; C5-C6-C7-C8 107°; C6-C7-C8-C9 -152° | 0.00
- 3: C1-O2-C3-O4 0°; O2-C3-C5-C6 -173°; C5-C6-C7-C8 129°; C6-C7-C8-C9 81° | 0.37
- 4: C1-O2-C3-O4 0°; O2-C3-C5-C6 171°; C5-C6-C7-C8 109°; C6-C7-C8-C9 151° | 0.41